Distorted molecules: calculated positions (Å), displacements from the relaxed shape (Å), forces (eV/Å, ±0.009) and work on the way back, half of force times distance (eV); atoms in the order of the SMILES, hydrogens last

## FCC1=CCC[C@@H]1[SiH3]

atom x y z dx dy dz Fx Fy Fz work
F1 2.017 -1.735 0.916 0.026 -0.105 -0.019 0.627 1.753 -1.241 0.072
C2 2.216 -0.480 0.118 0.059 0.024 -0.007 -3.283 -0.120 3.792 0.112
C3 0.844 0.294 0.240 -0.038 0.045 0.202 1.133 -5.324 -5.084 0.655
C4 0.699 1.556 0.368 -0.020 0.030 -0.027 -2.015 1.280 0.959 -0.026
C5 -0.699 2.001 0.088 -0.037 -0.026 0.008 1.020 2.726 -2.865 0.066
C6 -1.570 0.811 -0.117 -0.126 0.089 0.038 3.049 -0.874 -8.005 0.383
C7 -0.438 -0.257 -0.652 -0.055 0.075 -0.095 0.428 -1.429 6.128 0.356
Si8 -0.838 -2.117 0.071 0.044 -0.054 0.092 0.698 1.973 -4.969 0.266
H9 2.979 0.097 0.615 0.032 -0.007 0.053 0.430 -0.143 0.056 -0.009
H10 2.463 -0.792 -0.847 -0.013 0.078 0.006 0.224 -0.380 -1.417 0.021
H11 1.371 2.128 0.885 -0.132 -0.018 0.076 1.665 1.840 0.878 0.093
H12 -0.974 2.622 0.896 0.117 -0.007 0.016 -0.820 1.054 0.652 0.046
H13 -0.604 2.683 -0.928 0.036 0.030 -0.112 -0.571 -1.408 2.431 0.168
H14 -2.010 0.467 0.693 -0.098 0.043 -0.093 -2.350 -1.502 3.619 0.085
H15 -2.194 0.800 -1.125 0.039 -0.020 -0.228 0.385 0.665 2.658 0.302
H16 -0.297 -0.314 -1.687 -0.026 0.042 -0.038 0.424 0.361 -1.518 -0.031
H17 0.066 -3.166 -0.447 0.025 -0.071 0.082 -0.066 0.066 0.069 0.000
H18 -2.139 -2.234 -0.549 0.086 0.088 0.039 -0.790 -0.601 -0.019 0.061
H19 -0.904 -2.087 1.391 0.070 0.047 -0.059 -0.187 0.062 3.878 0.119

Sum of the work: 2.740 eV. Energy above the relaxed shape: 2.787 eV

## O=C(O)c1ccc(-c2ccc(F)cc2)o1

atom x y z dx dy dz Fx Fy Fz work
O1 -0.165 0.536 -4.110 0.000 0.000 0.000 -14.895 5.291 -6.859 0.000
C2 0.756 0.210 -3.701 -0.126 0.044 -0.056 17.395 -6.228 8.461 1.470
O3 1.984 -0.079 -4.388 0.000 0.000 0.000 -1.802 0.563 -0.170 0.000
C4 1.143 -0.077 -2.230 0.000 0.000 0.000 -1.029 0.444 -1.247 0.000
C5 2.250 -0.483 -1.550 0.000 0.000 0.000 0.020 0.041 -0.345 0.000
C6 1.874 -0.532 -0.181 0.000 0.000 0.000 -0.190 0.058 0.029 0.000
C7 0.560 -0.151 -0.129 0.000 0.000 0.000 0.037 -0.028 0.152 0.000
C8 -0.390 0.003 0.963 0.000 0.000 0.000 0.032 -0.009 -0.011 0.000
C9 -1.702 0.413 0.711 0.000 0.000 0.000 0.001 -0.012 0.050 0.000
C10 -2.608 0.558 1.754 0.000 0.000 0.000 0.001 0.001 -0.015 0.000
C11 -2.186 0.289 3.042 0.000 0.000 0.000 0.008 -0.004 0.004 0.000
F12 -3.057 0.426 4.053 0.000 0.000 0.000 -0.012 0.003 0.015 0.000
C13 -0.894 -0.118 3.327 0.000 0.000 0.000 0.002 0.001 0.014 0.000
C14 0.003 -0.260 2.279 0.000 0.000 0.000 -0.022 0.001 0.017 0.000
O15 0.108 0.127 -1.375 0.000 0.000 0.000 0.021 -0.023 0.210 0.000
H16 1.730 0.106 -5.300 0.000 0.000 0.000 0.448 -0.104 -0.265 0.000
H17 3.206 -0.712 -1.985 0.000 0.000 0.000 -0.002 -0.002 -0.004 0.000
H18 2.492 -0.809 0.654 0.000 0.000 0.000 0.012 -0.007 -0.003 0.000
H19 -2.010 0.617 -0.303 0.000 0.000 0.000 -0.006 0.005 -0.011 0.000
H20 -3.625 0.873 1.577 0.000 0.000 0.000 -0.004 0.003 0.003 0.000
H21 -0.607 -0.317 4.349 0.000 0.000 0.000 -0.006 0.003 -0.018 0.000
H22 1.014 -0.578 2.488 0.000 0.000 0.000 -0.006 0.004 -0.007 0.000

Sum of the work: 1.470 eV. Energy above the relaxed shape: 1.276 eV

## C[S@@](=O)CC(=O)[C@@H](O)c1ccc(F)cc1

atom x y z dx dy dz Fx Fy Fz work
C1 0.360 0.216 2.440 0.007 0.002 0.003 -0.147 -1.852 -0.925 0.004
S2 -0.794 -1.231 2.499 0.029 -0.091 0.023 0.328 1.901 0.229 0.079
O3 -1.965 -0.760 1.705 0.018 -0.031 0.072 -0.157 -0.246 -0.050 -0.001
C4 0.149 -2.341 1.485 0.011 0.008 -0.033 3.172 1.693 2.348 0.015
C5 0.745 -1.798 0.261 -0.031 0.006 0.005 3.840 0.471 -1.694 0.062
O6 2.010 -1.694 0.170 0.033 -0.020 -0.024 -3.678 -0.201 0.374 0.063
C7 -0.134 -1.401 -0.948 0.000 0.028 -0.023 -0.088 -0.813 0.576 0.018
O8 -1.478 -1.949 -0.785 -0.042 -0.036 -0.021 1.520 0.921 -0.408 0.044
C9 0.030 0.134 -1.173 0.081 0.063 0.009 -8.140 -3.813 1.439 0.443
C10 -1.235 0.851 -1.039 -0.050 -0.022 0.053 3.428 2.124 -0.811 0.131
C11 -1.148 2.241 -1.254 -0.047 -0.006 0.049 1.967 -1.608 0.056 0.040
C12 0.091 2.809 -1.548 -0.037 0.012 0.058 1.786 -3.374 -0.293 0.062
F13 0.253 4.058 -1.815 0.036 -0.064 -0.009 -0.462 2.665 -0.098 0.093
C14 1.261 2.026 -1.700 -0.012 -0.002 0.015 -1.105 0.974 -0.143 -0.005
C15 1.137 0.642 -1.585 -0.039 -0.017 -0.082 4.500 2.972 -0.479 0.093
H16 0.473 0.488 1.402 -0.018 -0.069 -0.012 -0.096 0.131 -0.325 0.002
H17 1.323 -0.006 2.847 0.029 0.117 -0.022 0.480 -0.240 0.458 0.012
H18 -0.150 0.955 2.958 -0.070 -0.052 -0.085 -0.767 1.423 1.030 0.054
H19 -0.562 -3.030 1.341 0.014 0.110 0.046 -2.228 -3.135 -0.887 0.208
H20 0.966 -2.662 2.209 0.042 0.052 0.031 -0.920 0.036 -1.105 0.036
H21 0.298 -1.959 -1.796 0.006 -0.009 -0.011 -0.216 0.355 0.291 0.004
H22 -1.869 -1.544 0.004 -0.037 -0.080 -0.001 -0.043 0.209 0.127 0.008
H23 -2.180 0.454 -0.822 -0.038 0.019 0.034 -0.735 -0.926 0.340 -0.011
H24 -1.932 2.894 -1.175 0.040 0.013 0.059 -2.112 1.241 0.159 0.029
H25 2.207 2.525 -1.935 -0.006 0.029 0.031 -0.456 -0.273 0.010 0.002
H26 2.040 0.082 -1.642 -0.021 0.038 -0.063 0.328 -0.632 -0.216 0.009

Sum of the work: 1.495 eV. Energy above the relaxed shape: 1.483 eV

## C#Cc1cc(C(=C)C)on1

atom x y z dx dy dz Fx Fy Fz work
C1 1.613 2.269 3.632 0.031 0.053 0.041 -2.379 -4.198 -4.299 0.236
C2 1.148 1.443 2.799 -0.014 0.034 -0.004 1.495 1.774 1.967 -0.016
C3 0.684 0.462 1.781 0.024 -0.027 -0.057 0.962 2.600 3.161 0.114
C4 0.348 0.788 0.462 0.020 0.041 -0.018 -0.792 -2.667 0.132 0.064
C5 -0.132 -0.448 0.037 -0.030 0.009 0.018 1.293 1.807 1.478 -0.002
C6 -0.570 -0.850 -1.219 0.021 0.034 0.066 -1.593 -1.783 -4.097 0.182
C7 -0.947 -2.120 -1.513 0.023 0.031 -0.017 -0.069 -1.501 0.300 0.027
C8 -0.679 0.159 -2.378 -0.043 -0.015 -0.032 3.625 0.044 1.482 0.102
O9 -0.029 -1.333 1.055 0.007 0.035 0.043 -1.369 -1.842 -2.538 0.092
N10 0.444 -0.787 2.146 -0.003 -0.018 -0.017 0.954 1.860 0.974 0.026
H11 2.000 2.961 4.285 0.048 0.044 -0.013 0.543 1.058 1.059 -0.029
H12 0.385 1.701 -0.062 -0.018 0.022 -0.015 0.139 0.643 -0.268 -0.008
H13 -1.301 -2.529 -2.514 0.032 -0.071 -0.047 0.573 1.188 1.298 0.064
H14 -0.893 -2.923 -0.741 0.032 -0.034 -0.031 -0.046 0.845 -0.551 0.007
H15 0.353 0.635 -2.583 -0.003 0.048 -0.055 -1.344 -0.870 0.218 0.025
H16 -1.035 -0.247 -3.285 -0.022 -0.007 -0.007 -0.494 -0.595 -0.658 -0.010
H17 -1.239 0.961 -2.043 0.046 -0.037 0.004 -1.499 1.636 0.341 0.064

Sum of the work: 0.937 eV. Energy above the relaxed shape: 0.934 eV

## C=C/C=C\O[C@@H](C=C)CC

atom x y z dx dy dz Fx Fy Fz work
C1 1.232 2.816 -2.869 -0.008 0.044 0.006 -0.284 -2.760 0.848 0.057
C2 0.902 1.840 -1.966 0.023 -0.035 -0.017 -0.134 4.091 0.883 0.081
C3 0.453 2.252 -0.634 0.049 0.020 -0.007 -1.133 -0.369 1.086 0.035
C4 0.047 1.371 0.318 0.003 0.029 0.010 1.550 -0.667 -3.161 0.023
O5 0.204 0.020 0.050 0.074 0.016 -0.048 -0.919 0.108 1.231 0.063
C6 -0.458 -0.831 1.024 0.021 -0.025 -0.076 -0.966 2.679 1.959 0.118
C7 -2.002 -0.783 0.897 -0.029 0.053 -0.063 0.336 -2.489 2.587 0.152
C8 -2.666 -0.213 -0.100 -0.015 0.083 -0.049 1.947 -1.374 2.354 0.129
C9 0.103 -2.176 0.902 -0.025 0.017 -0.078 1.911 -1.268 5.588 0.253
C10 1.697 -2.182 1.267 0.077 0.025 -0.004 -2.138 -2.128 -0.685 0.108
H11 1.119 3.858 -2.703 -0.076 0.024 -0.029 0.051 0.552 0.237 -0.001
H12 1.624 2.424 -3.770 0.037 -0.040 0.080 0.235 0.325 -1.082 0.045
H13 0.929 0.814 -2.126 -0.006 -0.004 0.051 0.358 -1.525 -0.625 0.014
H14 0.270 3.298 -0.340 -0.061 0.020 0.026 0.428 -0.461 -0.599 0.025
H15 -0.345 1.660 1.230 -0.021 0.014 -0.052 -0.702 0.296 1.749 0.036
H16 -0.228 -0.419 2.107 -0.008 -0.028 0.023 -0.200 -0.588 -1.900 0.013
H17 -2.535 -1.481 1.788 -0.035 -0.124 0.037 1.284 2.131 -2.561 0.202
H18 -2.075 0.226 -0.809 0.069 -0.005 0.038 0.755 1.367 -2.017 0.016
H19 -3.655 -0.410 -0.121 0.072 -0.041 -0.024 -3.106 0.073 -0.621 0.106
H20 -0.115 -2.542 -0.005 -0.041 0.016 0.023 -0.381 -1.503 -3.454 0.044
H21 -0.442 -2.881 1.688 -0.041 -0.027 0.019 1.018 1.432 -1.568 0.055
H22 2.149 -1.476 0.603 -0.001 0.067 0.012 0.639 0.083 -0.365 0.000
H23 1.855 -1.882 2.292 0.034 -0.006 0.001 -0.142 0.174 0.238 0.003
H24 2.088 -3.261 1.169 0.058 -0.051 0.011 -0.408 1.820 -0.124 0.059

Sum of the work: 1.635 eV. Energy above the relaxed shape: 1.710 eV